Calculated dissociation curves (gas phase, molecules kept rigid in the shapes that they have in contact, zero with the same shapes far apart, from a machine-learned potential, ±0.4 kJ/mol):

tetramethylammonium, C[N+](C)(C)C and acrolein, C=CC=O, C···O

distance (Å),interaction energy (kJ/mol)
2.86,-49.1
3.06,-59.1
3.26,-61.5
3.46,-59.9
3.66,-56.5
3.96,-50.0
4.26,-43.7
4.76,-34.8
5.26,-28.3
6.26,-19.7
7.26,-14.6
9.26,-8.9

C=CC(=O)C=O and water, O, O···H

distance (Å),interaction energy (kJ/mol)
1.56,-8.0
1.76,-21.7
1.96,-24.6
2.16,-23.0
2.36,-19.9
2.66,-14.9
2.96,-10.9
3.46,-6.4
3.96,-3.9
4.96,-1.7
5.96,-0.9
7.96,-0.4

trimethylamine, CN(C)C and chlorobenzene, Clc1ccccc1, N···C

distance (Å),interaction energy (kJ/mol)
3.02,-5.7
3.22,-11.9
3.42,-13.3
3.62,-12.6
3.82,-11.0
4.12,-8.4
4.42,-6.2
4.92,-3.7
5.42,-2.3
6.42,-1.0
7.42,-0.5
9.42,-0.2

ammonium, [NH4+] and hydrogen cyanide, C#N, H···N

distance (Å),interaction energy (kJ/mol)
1.35,-51.6
1.55,-85.3
1.75,-92.6
1.95,-88.6
2.15,-80.5
2.45,-67.1
2.75,-55.5
3.25,-41.6
3.75,-32.4
4.75,-21.7
5.75,-15.6
7.75,-9.3

hydrogen chloride, Cl and 2-pyridone, O=c1cccc[nH]1, H···O

distance (Å),interaction energy (kJ/mol)
1.15,-13.2
1.35,-49.2
1.55,-56.4
1.75,-52.7
1.95,-45.3
2.25,-33.6
2.55,-23.9
3.05,-13.1
3.55,-7.3
4.55,-2.6
5.55,-1.2
7.55,-0.3

FCCF and c1cnc[nH]1, C···N

distance (Å),interaction energy (kJ/mol)
2.99,-10.3
3.19,-18.7
3.39,-20.7
3.59,-19.6
3.79,-17.4
4.09,-13.7
4.39,-10.6
4.89,-6.9
5.39,-4.6
6.39,-2.3
7.39,-1.3
9.39,-0.6